Calculated conformers (isolated molecules, atoms numbered as in the SMILES, hydrogens last, ±0.4 kJ/mol):

**CS[C@H]1CN(Cl)CCO1**

conformer	shape	relative energy (kJ/mol)
1	C1-S2-C3-C4 167°; S2 on C3 axial; Cl6 on N5 equatorial	0.0
2	C1-S2-C3-C4 165°; S2 on C3 axial; Cl6 on N5 axial	11.7
3	C1-S2-C3-C4 -26°; S2 on C3 axial; Cl6 on N5 equatorial	12.6
4	C1-S2-C3-C4 66°; S2 on C3 axial; Cl6 on N5 equatorial	16.2
5	C1-S2-C3-C4 47°; S2 on C3 axial; Cl6 on N5 axial	28.1

**C=CCC(=O)O[C@H](C=C)CC(=O)O**

conformer	shape	relative energy (kJ/mol)
1	C1-C2-C3-C4 -129°; C2-C3-C4-O5 -14°; C3-C4-O6-C7 177°; C4-O6-C7-C8 -156°; O6-C7-C8-C9 -3°	0.0
2	C1-C2-C3-C4 -114°; C2-C3-C4-O5 123°; C3-C4-O6-C7 -178°; C4-O6-C7-C8 -90°; O6-C7-C8-C9 -1°	0.1
3	C1-C2-C3-C4 128°; C2-C3-C4-O5 12°; C3-C4-O6-C7 180°; C4-O6-C7-C8 -158°; O6-C7-C8-C9 -2°	0.4
4	C1-C2-C3-C4 -130°; C2-C3-C4-O5 -14°; C3-C4-O6-C7 177°; C4-O6-C7-C8 -158°; O6-C7-C8-C9 135°	1.3
5	C1-C2-C3-C4 0°; C2-C3-C4-O5 -93°; C3-C4-O6-C7 -178°; C4-O6-C7-C8 -89°; O6-C7-C8-C9 -4°	1.6

**N#Cc1ccc(CC(=O)C[C@H](O)Br)cc1**

conformer	shape	relative energy (kJ/mol)
1	C5-C6-C7-C8 108°; C6-C7-C8-O9 105°; C7-C8-C10-C11 147°; C8-C10-C11-O12 57°; C10-C11-O12-H23 -45°; hydrogen bond O12-H···O9 1.92 Å	0.0
2	C5-C6-C7-C8 -108°; C6-C7-C8-O9 -1°; C7-C8-C10-C11 130°; C8-C10-C11-O12 61°; C10-C11-O12-H23 -40°; hydrogen bond O12-H···O9 1.92 Å	0.6
3	C5-C6-C7-C8 -110°; C6-C7-C8-O9 -120°; C7-C8-C10-C11 131°; C8-C10-C11-O12 60°; C10-C11-O12-H23 -40°; hydrogen bond O12-H···O9 1.93 Å	0.7
4	C5-C6-C7-C8 -109°; C6-C7-C8-O9 -102°; C7-C8-C10-C11 -148°; C8-C10-C11-O12 -169°; C10-C11-O12-H23 179°	10.0

**C#Cc1sc(Br)c(C(C)C)c1CCCc1cnc(C=C)nn1**

conformer	shape	relative energy (kJ/mol)
1	C5-C7-C8-C9 97°; C7-C11-C12-C13 -109°; C11-C12-C13-C14 67°; C12-C13-C14-C15 -64°; C13-C14-C15-C16 -50°	0.0
2	C5-C7-C8-C9 -63°; C7-C11-C12-C13 -78°; C11-C12-C13-C14 157°; C12-C13-C14-C15 -70°; C13-C14-C15-C16 -79°	2.4
3	C5-C7-C8-C9 -61°; C7-C11-C12-C13 -78°; C11-C12-C13-C14 156°; C12-C13-C14-C15 -71°; C13-C14-C15-C16 -80°	5.2
4	C5-C7-C8-C9 -63°; C7-C11-C12-C13 75°; C11-C12-C13-C14 64°; C12-C13-C14-C15 -178°; C13-C14-C15-C16 93°	5.2
5	C5-C7-C8-C9 -60°; C7-C11-C12-C13 -100°; C11-C12-C13-C14 60°; C12-C13-C14-C15 179°; C13-C14-C15-C16 89°	8.7

**NC(=O)C/C=C/c1ccc(N)cc1**

conformer	shape	relative energy (kJ/mol)
1	H14-N1-C2-O3 178°; N1-C2-C4-C5 -23°; C2-C4-C5-C6 107°; C5-C6-C7-C8 173°; C9-C10-N11-H22 157°	0.0
2	H14-N1-C2-O3 177°; N1-C2-C4-C5 30°; C2-C4-C5-C6 -108°; C5-C6-C7-C8 -173°; C9-C10-N11-H22 26°	0.1
3	H14-N1-C2-O3 -9°; N1-C2-C4-C5 -109°; C2-C4-C5-C6 122°; C5-C6-C7-C8 -173°; C9-C10-N11-H22 157°	5.0
4	H14-N1-C2-O3 -173°; N1-C2-C4-C5 -130°; C2-C4-C5-C6 127°; C5-C6-C7-C8 -171°; C9-C10-N11-H22 26°	5.3